Conformers, calculated (gas phase, atoms numbered as in the SMILES, hydrogens last, ±0.4 kJ/mol)

Cc1ccc([C@H](N)C(=O)NCS(C)(=O)=O)cc1:

conformer,shape,ΔE (kJ/mol)
1,C4-C5-C6-N7 39°; C5-C6-N7-H24 46°; C5-C6-C8-O9 -79°; C6-C8-N10-C11 -164°; C8-N10-C11-S12 94°,0.00
2,C4-C5-C6-N7 -154°; C5-C6-N7-H24 47°; C5-C6-C8-O9 -82°; C6-C8-N10-C11 -180°; C8-N10-C11-S12 -96°,6.98
3,C4-C5-C6-N7 33°; C5-C6-N7-H24 46°; C5-C6-C8-O9 -82°; C6-C8-N10-C11 -180°; C8-N10-C11-S12 -95°,7.07
4,C4-C5-C6-N7 -141°; C5-C6-N7-H24 73°; C5-C6-C8-O9 160°; C6-C8-N10-C11 177°; C8-N10-C11-S12 -96°,8.86
5,C4-C5-C6-N7 35°; C5-C6-N7-H24 75°; C5-C6-C8-O9 162°; C6-C8-N10-C11 -174°; C8-N10-C11-S12 98°,10.85

N#Cc1ccc([C@H](Br)CC=O)cc1:

conformer,shape,ΔE (kJ/mol)
1,C5-C6-C7-Br8 60°; C6-C7-C9-C10 -71°; C7-C9-C10-O11 -9°,0.00
2,C5-C6-C7-Br8 -107°; C6-C7-C9-C10 -164°; C7-C9-C10-O11 15°,3.38
3,C5-C6-C7-Br8 -117°; C6-C7-C9-C10 -176°; C7-C9-C10-O11 -147°,6.42
4,C5-C6-C7-Br8 65°; C6-C7-C9-C10 -59°; C7-C9-C10-O11 -103°,8.28
5,C5-C6-C7-Br8 -96°; C6-C7-C9-C10 -60°; C7-C9-C10-O11 129°,8.30

N#C[C@H]1C[C@@H]1/C=C/c1ccco1:

conformer,shape,ΔE (kJ/mol)
1,C4-C5-C6-C7 24°; C6-C7-C8-C9 -178°,0.00
2,C4-C5-C6-C7 -98°; C6-C7-C8-C9 179°,1.49
3,C4-C5-C6-C7 20°; C6-C7-C8-C9 4°,5.37
4,C4-C5-C6-C7 -97°; C6-C7-C8-C9 -2°,7.38